## Bond strengths, calculated (gas phase, 298.15 K, some bonds left out, ±0.02 eV)

### CC(CC(N)=O)C(=O)O

bond: radicals formed, bond dissociation enthalpy (eV)
N-H: CC(CC([NH])=O)C(=O)O + hydrogen atom ([H]), 4.867
O-H: CC(CC(N)=O)C([O])=O + hydrogen atom ([H]), 4.789
C-O: CC([C]=O)CC(N)=O + hydroxyl radical ([OH]), 4.773
C-H: [CH2]C(CC(N)=O)C(=O)O + hydrogen atom ([H]), 4.437
C-N: CC(C[C]=O)C(=O)O + amino radical ([NH2]), 4.329
C-H: CC([CH]C(N)=O)C(=O)O + hydrogen atom ([H]), 4.064
C-C: C[CH]CC(N)=O + O=[C]O, 4.002
C-C: [CH2]C(C)C(=O)O + N[C]=O, 3.861
C-H: C[C](CC(N)=O)C(=O)O + hydrogen atom ([H]), 3.851
C-C: methyl radical ([CH3]) + NC(=O)C[CH]C(=O)O, 3.570
C-C: C[CH]C(=O)O + [CH2]C(N)=O, 3.469

### O=C1NC(=O)C(c2cccs2)C1CCO

C-H: O=C1NC(=O)C(c2cc[c]s2)C1CCO + hydrogen atom ([H]), 5.109
C-H: O=C1NC(=O)C(c2[c]ccs2)C1CCO + hydrogen atom ([H]), 5.016
C-H: O=C1NC(=O)C(c2c[c]cs2)C1CCO + hydrogen atom ([H]), 5.015
O-H: [O]CCC1C(=O)NC(=O)C1c1cccs1 + hydrogen atom ([H]), 4.640
C-C: O=C1[CH]C(CCO)C(=O)N1 + [c]1cccs1, 4.399
C-H: O=C1NC(=O)C(c2cccs2)C1[CH]CO + hydrogen atom ([H]), 4.303
C-O: [CH2]CC1C(=O)NC(=O)C1c1cccs1 + hydroxyl radical ([OH]), 4.190
C-H: O=C1NC(=O)C(c2cccs2)C1C[CH]O + hydrogen atom ([H]), 4.029
C-H: O=C1NC(=O)C(c2cccs2)[C]1CCO + hydrogen atom ([H]), 3.898
C-C: [CH2]C1C(=O)NC(=O)C1c1cccs1 + [CH2]O, 3.852
C-C: O=C1[CH]C(c2cccs2)C(=O)N1 + [CH2]CO, 3.771
C-H: O=C1NC(=O)C(CCO)[C]1c1cccs1 + hydrogen atom ([H]), 3.344

### O=C(OO)C1CCCC(c2ccccc2)C1

C-H: O=C(OO)C1CCCC(c2cc[c]cc2)C1 + hydrogen atom ([H]), 4.900
C-H: O=C(OO)C1CCCC(c2c[c]ccc2)C1 + hydrogen atom ([H]), 4.880
C-H: O=C(OO)C1CCCC(c2[c]cccc2)C1 + hydrogen atom ([H]), 4.857
C-C: O=C(OO)C1C[CH]CCC1 + phenyl radical ([c]1ccccc1), 4.422
C-H: O=C(OO)C1[CH]CCC(c2ccccc2)C1 + hydrogen atom ([H]), 4.359
C-H: O=C(OO)C1[CH]C(c2ccccc2)CCC1 + hydrogen atom ([H]), 4.342
C-H: O=C(OO)C1CC[CH]C(c2ccccc2)C1 + hydrogen atom ([H]), 4.307
C-H: O=C(OO)C1C[CH]CC(c2ccccc2)C1 + hydrogen atom ([H]), 4.298
O-H: [O]OC(=O)C1CCCC(c2ccccc2)C1 + hydrogen atom ([H]), 4.230
C-H: O=C(OO)[C]1CCCC(c2ccccc2)C1 + hydrogen atom ([H]), 3.952
C-H: O=C(OO)C1CCC[C](c2ccccc2)C1 + hydrogen atom ([H]), 3.846
C-O: O=[C]C1CCCC(c2ccccc2)C1 + [O]O, 3.604
O-O: [O]C(=O)C1CCCC(c2ccccc2)C1 + hydroxyl radical ([OH]), 1.998

### C=CC=C(C(=O)C(F)(F)F)C(C)(C)C

C-F: C=CC=C(C(=O)[C](F)F)C(C)(C)C + fluorine atom ([F]), 5.000
C-H: [CH]=CC=C(C(=O)C(F)(F)F)C(C)(C)C + hydrogen atom ([H]), 4.856
C-C: vinyl radical ([CH]=C) + [CH]=C(C(=O)C(F)(F)F)C(C)(C)C, 4.850
C-H: [CH2]C(C)(C)C(=CC=C)C(=O)C(F)(F)F + hydrogen atom ([H]), 4.435
C-H: C=[C]C=C(C(=O)C(F)(F)F)C(C)(C)C + hydrogen atom ([H]), 4.240
C-H: C=C[C]=C(C(=O)C(F)(F)F)C(C)(C)C + hydrogen atom ([H]), 4.149
C-C: C=CC=[C]C(=O)C(F)(F)F + tert-butyl radical (C[C](C)C), 4.062
C-C: C=CC=[C]C(C)(C)C + O=[C]C(F)(F)F, 4.004
C-C: C=CC=C([C]=O)C(C)(C)C + F[C](F)F, 3.407
C-C: C=CC=C([C](C)C)C(=O)C(F)(F)F + methyl radical ([CH3]), 2.968

### C#CCOC(=O)OC[SiH3]

C-H: [C]#CCOC(=O)OC[SiH3] + hydrogen atom ([H]), 5.796
C-C: [C]#C + [CH2]OC(=O)OC[SiH3], 5.254
C-O: C#CC[O] + O=[C]OC[SiH3], 4.414
C-O: C#CCO[C]=O + [O]C[SiH3], 4.115
C-H: C#CCOC(=O)O[CH][SiH3] + hydrogen atom ([H]), 4.070
Si-H: C#CCOC(=O)OC[SiH2] + hydrogen atom ([H]), 4.023
C-H: C#C[CH]OC(=O)OC[SiH3] + hydrogen atom ([H]), 3.804
C-O: C#CCOC([O])=O + [CH2][SiH3], 3.601
C-Si: C#CCOC(=O)O[CH2] + [SiH3], 3.551
C-O: C#C[CH2] + [O]C(=O)OC[SiH3], 3.230

### [N-]=[N+]=NC=CC1CC1

C-C: [CH]=CN=[N+]=[N-] + [CH]1CC1, 4.903
C-H: [N-]=[N+]=NC=[C]C1CC1 + hydrogen atom ([H]), 4.787
C-H: [N-]=[N+]=N[C]=CC1CC1 + hydrogen atom ([H]), 4.726
C-H: [N-]=[N+]=NC=CC1[CH]C1 + hydrogen atom ([H]), 4.726
C-H: [N-]=[N+]=NC=C[C]1CC1 + hydrogen atom ([H]), 4.035
C-N: [N]=[N+]=[N-] + [CH]=CC1CC1, 3.769

### CN(C)c1ccc(C(C)(C)C)nc1

C-H: CN(C)c1c[c]c(C(C)(C)C)nc1 + hydrogen atom ([H]), 4.818
C-H: CN(C)c1[c]cc(C(C)(C)C)nc1 + hydrogen atom ([H]), 4.791
C-H: CN(C)c1[c]nc(C(C)(C)C)cc1 + hydrogen atom ([H]), 4.493
C-H: [CH2]C(C)(C)c1ccc(N(C)C)cn1 + hydrogen atom ([H]), 4.433
C-C: CN(C)c1cc[c]nc1 + tert-butyl radical (C[C](C)C), 4.189
C-N: C[N]C + CC(C)(C)c1cc[c]cn1, 4.106
C-H: [CH2]N(C)c1ccc(C(C)(C)C)nc1 + hydrogen atom ([H]), 3.923
C-C: C[C](C)c1ccc(N(C)C)cn1 + methyl radical ([CH3]), 3.274
C-N: methyl radical ([CH3]) + C[N]c1ccc(C(C)(C)C)nc1, 2.997

### COc1coc(-c2ccccc2)n1

C-C: COc1co[c]n1 + phenyl radical ([c]1ccccc1), 5.559
C-H: COc1[c]oc(-c2ccccc2)n1 + hydrogen atom ([H]), 5.307
C-H: COc1coc(-c2[c]cccc2)n1 + hydrogen atom ([H]), 4.936
C-H: COc1coc(-c2cc[c]cc2)n1 + hydrogen atom ([H]), 4.899
C-H: COc1coc(-c2c[c]ccc2)n1 + hydrogen atom ([H]), 4.895
C-O: methoxy radical (C[O]) + [c]1coc(-c2ccccc2)n1, 4.657
C-H: [CH2]Oc1coc(-c2ccccc2)n1 + hydrogen atom ([H]), 4.256
C-O: methyl radical ([CH3]) + [O]c1coc(-c2ccccc2)n1, 2.548